# Reaction thermochemistry, calculated (isolated molecules, 298.15 K, machine-learned potential, ±3 kJ/mol)

| reaction | type | ΔH (kJ/mol) | ΔG (kJ/mol) | log10 K |
| --- | --- | --- | --- | --- |
| COCC(CO)CCN + methane (C) ⇌ CCC(CO)COC + methylamine (CN) | exchange of groups with methane | 27 | 15 | -2.6 |